**Effects of one substituent, calculated (isolated molecules, 298.15 K, machine-learned potential, ±0.03 eV)**

**Bond dissociation enthalpy**

{"substituent": "tert-butyl", "molecule": "CC(C)(C)CC(O)CC1CC1", "product": "CC(C)(C)CC([O])CC1CC1 + [H]", "bond_dissociation_enthalpy_ev": 4.571}
{"substituent": "acetamido", "molecule": "CC(=O)NCC(O)CC1CC1", "product": "CC(=O)NCC([O])CC1CC1 + [H]", "bond_dissociation_enthalpy_ev": 4.593}
{"substituent": "methyl", "molecule": "CCC(O)CC1CC1", "product": "CCC([O])CC1CC1 + [H]", "bond_dissociation_enthalpy_ev": 4.607}
{"substituent": "cyclopropyl", "molecule": "OC(CC1CC1)CC1CC1", "product": "[O]C(CC1CC1)CC1CC1 + [H]", "bond_dissociation_enthalpy_ev": 4.607}
{"substituent": "phenyl", "molecule": "OC(Cc1ccccc1)CC1CC1", "product": "[O]C(Cc1ccccc1)CC1CC1 + [H]", "bond_dissociation_enthalpy_ev": 4.620}
{"substituent": "ethynyl", "molecule": "C#CCC(O)CC1CC1", "product": "C#CCC([O])CC1CC1 + [H]", "bond_dissociation_enthalpy_ev": 4.633}
{"substituent": "ethyl", "molecule": "CCCC(O)CC1CC1", "product": "CCCC([O])CC1CC1 + [H]", "bond_dissociation_enthalpy_ev": 4.643}
{"substituent": "carbamoyl", "molecule": "NC(=O)CC(O)CC1CC1", "product": "NC(=O)CC([O])CC1CC1 + [H]", "bond_dissociation_enthalpy_ev": 4.645}
{"substituent": "bromo", "molecule": "OC(CBr)CC1CC1", "product": "[O]C(CBr)CC1CC1 + [H]", "bond_dissociation_enthalpy_ev": 4.652}
{"substituent": "acetoxy", "molecule": "CC(=O)OCC(O)CC1CC1", "product": "CC(=O)OCC([O])CC1CC1 + [H]", "bond_dissociation_enthalpy_ev": 4.653}
{"substituent": "methylthio", "molecule": "CSCC(O)CC1CC1", "product": "CSCC([O])CC1CC1 + [H]", "bond_dissociation_enthalpy_ev": 4.665}
{"substituent": "nitro", "molecule": "O=[N+]([O-])CC(O)CC1CC1", "product": "[O]C(CC1CC1)C[N+](=O)[O-] + [H]", "bond_dissociation_enthalpy_ev": 4.684}

**Loss of water**

{"substituent": "trimethylsilyl", "molecule": "C[Si](C)(C)C(O)COP(=O)(O)O", "product": "C[Si](C)(C)C=COP(=O)(O)O + O", "reaction_enthalpy_ev": 0.342}
{"substituent": "2-furyl", "molecule": "O=P(O)(O)OCC(O)c1ccco1", "product": "O=P(O)(O)OC=Cc1ccco1 + O", "reaction_enthalpy_ev": 0.432}
{"substituent": "propynyl", "molecule": "CC#CC(O)COP(=O)(O)O", "product": "CC#CC=COP(=O)(O)O + O", "reaction_enthalpy_ev": 0.443}
{"substituent": "dimethylphosphino", "molecule": "CP(C)C(O)COP(=O)(O)O", "product": "CP(C)C=COP(=O)(O)O + O", "reaction_enthalpy_ev": 0.456}
{"substituent": "phenyl", "molecule": "O=P(O)(O)OCC(O)c1ccccc1", "product": "O=P(O)(O)OC=Cc1ccccc1 + O", "reaction_enthalpy_ev": 0.487}
{"substituent": "4-methylphenyl", "molecule": "Cc1ccc(C(O)COP(=O)(O)O)cc1", "product": "Cc1ccc(C=COP(=O)(O)O)cc1 + O", "reaction_enthalpy_ev": 0.490}
{"substituent": "acetyl", "molecule": "CC(=O)C(O)COP(=O)(O)O", "product": "CC(=O)C=COP(=O)(O)O + O", "reaction_enthalpy_ev": 0.509}
{"substituent": "trifluoromethyl", "molecule": "O=P(O)(O)OCC(O)C(F)(F)F", "product": "O=P(O)(O)OC=CC(F)(F)F + O", "reaction_enthalpy_ev": 0.582}
{"substituent": "tert-butyl", "molecule": "CC(C)(C)C(O)COP(=O)(O)O", "product": "CC(C)(C)C=COP(=O)(O)O + O", "reaction_enthalpy_ev": 0.596}
{"substituent": "bromo", "molecule": "O=P(O)(O)OCC(O)Br", "product": "O=P(O)(O)OC=CBr + O", "reaction_enthalpy_ev": 0.802}
{"substituent": "methoxy", "molecule": "COC(O)COP(=O)(O)O", "product": "COC=COP(=O)(O)O + O", "reaction_enthalpy_ev": 0.871}
{"substituent": "fluoro", "molecule": "O=P(O)(O)OCC(O)F", "product": "O=P(O)(O)OC=CF + O", "reaction_enthalpy_ev": 1.066}